## Computed conformers (gas phase, atoms numbered as in the SMILES, hydrogens last, ±0.4 kJ/mol)

### C[C@H]1C[C@H]1/C=C\CO

| conformer | shape | energy above the lowest (kJ/mol) |
| --- | --- | --- |
| 1 | C3-C4-C5-C6 150°; C5-C6-C7-O8 -125°; C6-C7-O8-H20 54° | 0.00 |
| 2 | C3-C4-C5-C6 -147°; C5-C6-C7-O8 -63°; C6-C7-O8-H20 -42° | 0.27 |
| 3 | C3-C4-C5-C6 152°; C5-C6-C7-O8 122°; C6-C7-O8-H20 -55° | 1.61 |
| 4 | C3-C4-C5-C6 -62°; C5-C6-C7-O8 127°; C6-C7-O8-H20 -57° | 1.64 |
| 5 | C3-C4-C5-C6 -52°; C5-C6-C7-O8 -124°; C6-C7-O8-H20 57° | 2.74 |

### C[C@H]1C[C@@H]1/C=C/CO

| conformer | shape | energy above the lowest (kJ/mol) |
| --- | --- | --- |
| 1 | C3-C4-C5-C6 18°; C5-C6-C7-O8 118°; C6-C7-O8-H20 -54° | 0.00 |
| 2 | C3-C4-C5-C6 -86°; C5-C6-C7-O8 120°; C6-C7-O8-H20 -54° | 0.70 |
| 3 | C3-C4-C5-C6 -89°; C5-C6-C7-O8 -118°; C6-C7-O8-H20 55° | 0.85 |
| 4 | C3-C4-C5-C6 18°; C5-C6-C7-O8 122°; C6-C7-O8-H20 171° | 4.92 |
| 5 | C3-C4-C5-C6 19°; C5-C6-C7-O8 0°; C6-C7-O8-H20 -179° | 5.03 |

### C=C=CCN

| conformer | shape | energy above the lowest (kJ/mol) |
| --- | --- | --- |
| 1 | C2-C3-C4-N5 0°; C3-C4-N5-H11 58° | 0.00 |
| 2 | C2-C3-C4-N5 116°; C3-C4-N5-H11 62° | 1.91 |
| 3 | C2-C3-C4-N5 121°; C3-C4-N5-H11 -66° | 2.22 |
| 4 | C2-C3-C4-N5 -121°; C3-C4-N5-H11 -60° | 8.96 |

### CC[C@H](/C=C/[C@H]1CC[C@@H]2CCC[C@H]2C1)Oc1c[nH]cc1Cl

| conformer | shape | energy above the lowest (kJ/mol) |
| --- | --- | --- |
| 1 | C1-C2-C3-C4 -179°; C2-C3-C4-C5 132°; C4-C5-C6-C7 123°; C2-C3-O15-C16 -176°; C3-O15-C16-C17 -113°; C5 on C6 equatorial; C10 on C9 equatorial; C12 on C13 equatorial | 0.00 |
| 2 | C1-C2-C3-C4 -66°; C2-C3-C4-C5 124°; C4-C5-C6-C7 -6°; C2-C3-O15-C16 -172°; C3-O15-C16-C17 -112°; C5 on C6 equatorial; C10 on C9 equatorial; C12 on C13 equatorial | 3.48 |
| 3 | C1-C2-C3-C4 -59°; C2-C3-C4-C5 -105°; C4-C5-C6-C7 -2°; C2-C3-O15-C16 -161°; C3-O15-C16-C17 -4°; C5 on C6 equatorial; C10 on C9 equatorial; C12 on C13 equatorial | 6.72 |
| 4 | C1-C2-C3-C4 64°; C2-C3-C4-C5 -123°; C4-C5-C6-C7 119°; C2-C3-O15-C16 -76°; C3-O15-C16-C17 -8°; C5 on C6 equatorial; C10 on C9 equatorial; C12 on C13 equatorial | 7.17 |
| 5 | C1-C2-C3-C4 -173°; C2-C3-C4-C5 -99°; C4-C5-C6-C7 -1°; C2-C3-O15-C16 -158°; C3-O15-C16-C17 -110°; C5 on C6 equatorial; C10 on C9 equatorial; C12 on C13 equatorial | 7.22 |